# Electron affinities of radicals, computed (isolated molecules, 298.15 K, machine-learned potential, ±2 kJ/mol)

radical,anion,electron affinity (kJ/mol)
[C]#CCNC(=O)c1ccccc1,[C-]#CCNC(=O)c1ccccc1,329
C#CC[N]C(=O)c1ccccc1,C#CC[N-]C(=O)c1ccccc1,307
C=C[C](C#N)NC(=O)c1ccccc1,C=C[C-](C#N)NC(=O)c1ccccc1,201
C=CC(C#N)[N]C(=O)c1ccccc1,C=CC(C#N)[N-]C(=O)c1ccccc1,354
C=CC(CC)[N]C(=O)c1ccccc1,C=CC(CC)[N-]C(=O)c1ccccc1,293
C=CC(CN)[N]C(=O)c1ccccc1,C=CC(CN)[N-]C(=O)c1ccccc1,301
C=CC(F)[N]C(=O)c1ccccc1,C=CC(F)[N-]C(=O)c1ccccc1,327